A relaxed molecule: calculated positions (Å); atoms in the order of the SMILES, hydrogens last

Positions:
C1 2.637 3.349 -1.095
C2 1.915 2.036 -1.285
O3 1.970 1.414 -2.327
N4 1.183 1.642 -0.195
C5 0.370 0.505 -0.049
C6 0.150 -0.420 -1.072
C7 -0.671 -1.513 -0.829
C8 -1.280 -1.715 0.406
C9 -2.140 -2.944 0.604
C10 -2.860 -2.954 1.875
N11 -3.416 -2.947 2.888
C12 -1.058 -0.786 1.416
C13 -0.240 0.312 1.191
H14 2.004 4.153 -1.473
H15 3.549 3.328 -1.683
H16 2.874 3.555 -0.054
H17 1.235 2.238 0.611
H18 0.615 -0.278 -2.031
H19 -0.837 -2.223 -1.630
H20 -1.526 -3.845 0.562
H21 -2.874 -3.024 -0.200
H22 -1.524 -0.912 2.384
H23 -0.077 1.028 1.987

Bonds of each atom but hydrogen, with their lengths:
C1: C2 1.510, H14 1.091, H15 1.085, H16 1.087
C2: C1 1.510, O3 1.215, N4 1.371
O3: C2 1.215
N4: C2 1.371, C5 1.405, H17 1.004
C5: N4 1.405, C6 1.397, C13 1.395
C6: C5 1.397, C7 1.388, H18 1.075
C7: C6 1.388, C8 1.392, H19 1.083
C8: C7 1.392, C9 1.513, C12 1.390
C9: C8 1.513, C10 1.461, H20 1.091, H21 1.092
C10: C9 1.461, N11 1.156
N11: C10 1.156
C12: C8 1.390, C13 1.388, H22 1.082
C13: C5 1.395, C12 1.388, H23 1.083

Double bond: C2=O3
Triple bond: C10#N11
Aromatic bonds: C5:C6, C5:C13, C6:C7, C7:C8, C8:C12, C12:C13

SMILES: CC(=O)Nc1ccc(CC#N)cc1